Calculated electron affinities of radicals (gas phase, 298.15 K, from a machine-learned potential, ±0.5 kcal/mol)

{"radical": "CC1CCCCC1C[NH]", "anion": "CC1CCCCC1C[NH-]", "electron_affinity_kcal_per_mol": 18.9}
{"radical": "CC1CCCCC1C[O]", "anion": "CC1CCCCC1C[O-]", "electron_affinity_kcal_per_mol": 44.4}